Dissociation curves (computed, isolated molecules, molecules kept rigid in the shapes that they have in contact, zero with the same shapes far apart, from a machine-learned potential, ±0.4 kJ/mol):

CC(=S)OCCl and aniline (Nc1ccccc1), S···H

distance (Å): energy (kJ/mol)
- 2.44: -20
- 2.64: -32
- 2.84: -35
- 3.04: -33
- 3.24: -30
- 3.54: -24
- 3.84: -18
- 4.34: -12
- 4.84: -8
- 5.84: -4
- 6.84: -2
- 8.84: -1

CN(C=O)CBr and dimethylamine (CNC), O···N

- 2.66: -10
- 2.86: -20
- 3.06: -22
- 3.26: -21
- 3.46: -18
- 3.76: -14
- 4.06: -11
- 4.56: -7
- 5.06: -4
- 6.06: -2
- 7.06: -1
- 9.06: 0

C=CCC(=C)O and tetrahydrofuran (C1CCOC1), H···O

- 1.42: -12
- 1.62: -36
- 1.82: -41
- 2.02: -38
- 2.22: -33
- 2.52: -25
- 2.82: -18
- 3.32: -10
- 3.82: -6
- 4.82: -3
- 5.82: -1
- 7.82: 0

[SiH3]C/C=C/Cl and OC=O, Cl···H

- 1.99: -6
- 2.19: -14
- 2.39: -16
- 2.59: -15
- 2.79: -13
- 3.09: -10
- 3.39: -8
- 3.89: -5
- 4.39: -3
- 5.39: -1
- 6.39: -1
- 8.39: 0

CC#C/C=C/Br and methane (C), C···C

- 3.18: -2
- 3.38: -5
- 3.58: -6
- 3.78: -6
- 3.98: -5
- 4.28: -4
- 4.58: -3
- 5.08: -2
- 5.58: -1
- 6.58: 0
- 7.58: 0
- 9.58: 0

hydrogen chloride (Cl) and fluorobenzene (Fc1ccccc1), Cl···C

- 3.37: -7
- 3.57: -13
- 3.77: -14
- 3.97: -14
- 4.17: -12
- 4.47: -9
- 4.77: -7
- 5.27: -4
- 5.77: -3
- 6.77: -1
- 7.77: -1
- 9.77: 0